# Conformers (calculated, isolated molecules, atoms numbered as in the SMILES, hydrogens last, machine-learned potential, ±0.4 kJ/mol)

## CSc1nc(C(N)=O)cc2nnncc12

conformer	shape	ΔE (kJ/mol)
1	C1-S2-C3-N4 -1°; N4-C5-C6-N7 0°; C5-C6-N7-H19 0°	0.00
2	C1-S2-C3-N4 1°; N4-C5-C6-N7 150°; C5-C6-N7-H19 -175°	23.98

## CSc1nc([C@H](O)[C@H](F)CC(C)(C)c2conn2)ncc1P(C)C

conformer	shape	ΔE (kJ/mol)
1	C1-S2-C3-N4 -5°; N4-C5-C6-O7 -176°; C5-C6-O7-H29 -3°; C5-C6-C8-F9 -167°; C6-C8-C10-C11 -153°; hydrogen bond O7-H···N19 1.98 Å	0.00
2	C1-S2-C3-N4 -1°; N4-C5-C6-O7 -178°; C5-C6-O7-H29 0°; C5-C6-C8-F9 -168°; C6-C8-C10-C11 -165°; hydrogen bond O7-H···N19 1.99 Å	13.83
3	C1-S2-C3-N4 1°; N4-C5-C6-O7 -164°; C5-C6-O7-H29 -21°; C5-C6-C8-F9 56°; C6-C8-C10-C11 -159°; hydrogen bond O7-H···N19 2.02 Å	17.11
4	C1-S2-C3-N4 2°; N4-C5-C6-O7 8°; C5-C6-O7-H29 -8°; C5-C6-C8-F9 -170°; C6-C8-C10-C11 -179°; hydrogen bond O7-H···N4 1.99 Å	24.36
5	C1-S2-C3-N4 0°; N4-C5-C6-O7 -88°; C5-C6-O7-H29 -76°; C5-C6-C8-F9 77°; C6-C8-C10-C11 -63°	28.52

## CSc1nc([C@H](O)[C@@H](F)CC(C)(C)c2conn2)ncc1P(C)C

conformer	shape	ΔE (kJ/mol)
1	C1-S2-C3-N4 6°; N4-C5-C6-O7 -174°; C5-C6-O7-H29 -6°; C5-C6-C8-F9 -75°; C6-C8-C10-C11 -177°; hydrogen bond O7-H···N19 1.97 Å	0.00
2	C1-S2-C3-N4 -1°; N4-C5-C6-O7 -172°; C5-C6-O7-H29 -6°; C5-C6-C8-F9 -78°; C6-C8-C10-C11 160°; hydrogen bond O7-H···N19 1.98 Å	0.43
3	C1-S2-C3-N4 0°; N4-C5-C6-O7 -174°; C5-C6-O7-H29 -11°; C5-C6-C8-F9 53°; C6-C8-C10-C11 -179°; hydrogen bond O7-H···N19 1.99 Å	3.72
4	C1-S2-C3-N4 -2°; N4-C5-C6-O7 -117°; C5-C6-O7-H29 63°; C5-C6-C8-F9 175°; C6-C8-C10-C11 147°	4.50
5	C1-S2-C3-N4 0°; N4-C5-C6-O7 -95°; C5-C6-O7-H29 -167°; C5-C6-C8-F9 162°; C6-C8-C10-C11 79°	15.03

## CSc1nc(C)c(CCOc2ccnc(CCO)c2)cc1Cl

conformer	shape	ΔE (kJ/mol)
1	C1-S2-C3-N4 4°; C5-C7-C8-C9 -92°; C7-C8-C9-O10 62°; C8-C9-O10-C11 -85°; C9-O10-C11-C12 -21°; hydrogen bond O18-H···N14 2.01 Å	0.00
2	C1-S2-C3-N4 1°; C5-C7-C8-C9 -89°; C7-C8-C9-O10 -65°; C8-C9-O10-C11 177°; C9-O10-C11-C12 -179°; hydrogen bond O18-H···N14 2.03 Å	3.22
3	C1-S2-C3-N4 0°; C5-C7-C8-C9 -90°; C7-C8-C9-O10 -65°; C8-C9-O10-C11 176°; C9-O10-C11-C12 1°; hydrogen bond O18-H···N14 2.01 Å	3.38
4	C1-S2-C3-N4 1°; C5-C7-C8-C9 -87°; C7-C8-C9-O10 -176°; C8-C9-O10-C11 -80°; C9-O10-C11-C12 178°; hydrogen bond O18-H···N14 2.01 Å	5.74

## CSc1nc(C)ncc1C(=O)O

conformer	shape	ΔE (kJ/mol)
1	C1-S2-C3-N4 0°; C8-C9-C10-O11 -180°; C9-C10-O12-H20 180°	0.00
2	C1-S2-C3-N4 0°; C8-C9-C10-O11 1°; C9-C10-O12-H20 -180°	6.05
3	C1-S2-C3-N4 12°; C8-C9-C10-O11 25°; C9-C10-O12-H20 -1°	21.95

## CSc1nc(/C=N/[C@H]2COCN2)ns1

conformer	shape	ΔE (kJ/mol)
1	C1-S2-C3-N4 -1°; N4-C5-C6-N7 -1°; C6-N7-C8-C9 -124°	0.00
2	C1-S2-C3-N4 0°; N4-C5-C6-N7 180°; C6-N7-C8-C9 -123°	5.37
3	C1-S2-C3-N4 1°; N4-C5-C6-N7 0°; C6-N7-C8-C9 118°	5.99
4	C1-S2-C3-N4 0°; N4-C5-C6-N7 -1°; C6-N7-C8-C9 119°	12.47
5	C1-S2-C3-N4 2°; N4-C5-C6-N7 -175°; C6-N7-C8-C9 118°	12.51